## Reaction enthalpies from bond strengths, calculated (isolated molecules, 298.15 K, bond dissociation enthalpies in kcal/mol, ±0.5 kcal/mol)

CC(=O)N(C)CC(F)F + [H][H] -> CC(=O)NCC(F)F + C
Broken: N-C in CC(=O)N(C)CC(F)F 90.3, H-H in [H][H] 104.1
Formed: N-H in CC(=O)NCC(F)F 109.0, C-H in C 104.7
ΔH = 194.4 - 213.7 = -19.3 kcal/mol